# Acidities (calculated, gas phase, 298.15 K, ±2 kJ/mol)

## CCc1ccc(C(C)=O)o1

ion formed: atom; deprotonation enthalpy (kJ/mol)
- [CH2-]C(=O)c1ccc(CC)o1: C; 1523

## CCc1ccc(S(C)(=O)=O)o1

- [CH2-]S(=O)(=O)c1ccc(CC)o1: C; 1517